Calculated conformers (gas phase, atoms numbered as in the SMILES, hydrogens last, machine-learned potential, ±0.004 eV)

C[Si](C)(CB(O)O)[C@H]1C[C@H]2CC[C@H]2[C@H](C(=O)Nc2ccncn2)S1:

{"conformer": "1", "shape": "C1-Si2-C4-B5 58°; Si2-C4-B5-O6 87°; C4-B5-O6-H33 2°; C4-B5-O7-H34 178°; C1-Si2-C8-C9 -172°", "delta_e_ev": 0.000}
{"conformer": "2", "shape": "C1-Si2-C4-B5 -50°; Si2-C4-B5-O6 -81°; C4-B5-O6-H33 179°; C4-B5-O7-H34 3°; C1-Si2-C8-C9 -171°", "delta_e_ev": 0.031}
{"conformer": "3", "shape": "C1-Si2-C4-B5 62°; Si2-C4-B5-O6 -89°; C4-B5-O6-H33 -3°; C4-B5-O7-H34 3°; C1-Si2-C8-C9 54°", "delta_e_ev": 0.133}
{"conformer": "4", "shape": "C1-Si2-C4-B5 -71°; Si2-C4-B5-O6 -92°; C4-B5-O6-H33 175°; C4-B5-O7-H34 -1°; C1-Si2-C8-C9 -72°", "delta_e_ev": 0.147}
{"conformer": "5", "shape": "C1-Si2-C4-B5 -72°; Si2-C4-B5-O6 80°; C4-B5-O6-H33 -179°; C4-B5-O7-H34 177°; C1-Si2-C8-C9 -66°", "delta_e_ev": 0.150}

C[Si](C)(CB(O)O)[C@H]1C[C@H]2CC[C@H]2[C@@H](C(=O)Nc2ccncn2)S1:

{"conformer": "1", "shape": "C1-Si2-C4-B5 46°; Si2-C4-B5-O6 68°; C4-B5-O6-H33 -180°; C4-B5-O7-H34 -4°; C1-Si2-C8-C9 51°", "delta_e_ev": 0.000}
{"conformer": "2", "shape": "C1-Si2-C4-B5 -57°; Si2-C4-B5-O6 -84°; C4-B5-O6-H33 179°; C4-B5-O7-H34 3°; C1-Si2-C8-C9 -179°", "delta_e_ev": 0.022}
{"conformer": "3", "shape": "C1-Si2-C4-B5 48°; Si2-C4-B5-O6 -100°; C4-B5-O6-H33 177°; C4-B5-O7-H34 -180°; C1-Si2-C8-C9 50°", "delta_e_ev": 0.128}
{"conformer": "4", "shape": "C1-Si2-C4-B5 -62°; Si2-C4-B5-O6 -89°; C4-B5-O6-H33 -3°; C4-B5-O7-H34 3°; C1-Si2-C8-C9 -56°", "delta_e_ev": 0.139}
{"conformer": "5", "shape": "C1-Si2-C4-B5 -51°; Si2-C4-B5-O6 -106°; C4-B5-O6-H33 180°; C4-B5-O7-H34 179°; C1-Si2-C8-C9 68°", "delta_e_ev": 0.164}

C[Si](C)(CB(O)O)[C@H]1C[C@@H]2CC[C@H]2[C@@H](C(=O)Nc2ccncn2)S1:

{"conformer": "1", "shape": "C1-Si2-C4-B5 -167°; Si2-C4-B5-O6 79°; C4-B5-O6-H33 -1°; C4-B5-O7-H34 179°; C1-Si2-C8-C9 -62°", "delta_e_ev": 0.000}
{"conformer": "2", "shape": "C1-Si2-C4-B5 150°; Si2-C4-B5-O6 -98°; C4-B5-O6-H33 178°; C4-B5-O7-H34 -5°; C1-Si2-C8-C9 54°", "delta_e_ev": 0.180}
{"conformer": "3", "shape": "C1-Si2-C4-B5 -176°; Si2-C4-B5-O6 -81°; C4-B5-O6-H33 180°; C4-B5-O7-H34 -177°; C1-Si2-C8-C9 -69°", "delta_e_ev": 0.208}
{"conformer": "4", "shape": "C1-Si2-C4-B5 -69°; Si2-C4-B5-O6 84°; C4-B5-O6-H33 -179°; C4-B5-O7-H34 178°; C1-Si2-C8-C9 48°", "delta_e_ev": 0.250}
{"conformer": "5", "shape": "C1-Si2-C4-B5 72°; Si2-C4-B5-O6 98°; C4-B5-O6-H33 -178°; C4-B5-O7-H34 179°; C1-Si2-C8-C9 -68°", "delta_e_ev": 0.390}